Calculated electron affinities of radicals (isolated molecules, 298.15 K, ±2 kJ/mol)

| radical | anion | electron affinity (kJ/mol) |
| --- | --- | --- |
| [NH]C(=O)C(O)C(=O)OCCc1ccccc1 | [NH-]C(=O)C(O)C(=O)OCCc1ccccc1 | 358 |
| NC(=O)[C](O)C(=O)OCCc1ccccc1 | NC(=O)[C-](O)C(=O)OCCc1ccccc1 | 206 |
| NC(=O)C([O])C(=O)OCCc1ccccc1 | NC(=O)C([O-])C(=O)OCCc1ccccc1 | 312 |
| [NH]C(=O)C(O)C(=O)OCCl | [NH-]C(=O)C(O)C(=O)OCCl | 359 |
| NC(=O)[C](O)C(=O)OCCl | NC(=O)[C-](O)C(=O)OCCl | 229 |
| NC(=O)C([O])C(=O)OCCl | NC(=O)C([O-])C(=O)OCCl | 311 |
| [NH]C(=O)C(O)C(=O)OCS | [NH-]C(=O)C(O)C(=O)OCS | 355 |
| NC(=O)[C](O)C(=O)OCS | NC(=O)[C-](O)C(=O)OCS | 218 |
| NC(=O)C([O])C(=O)OCS | NC(=O)C([O-])C(=O)OCS | 304 |
| NC(=O)C(O)C(=O)OC[S] | NC(=O)C(O)C(=O)OC[S-] | 283 |
| [NH]C(=O)C(O)C(=O)OCc1ccccc1 | [NH-]C(=O)C(O)C(=O)OCc1ccccc1 | 362 |
| NC(=O)[C](O)C(=O)OCc1ccccc1 | NC(=O)[C-](O)C(=O)OCc1ccccc1 | 230 |
| NC(=O)C([O])C(=O)OCc1ccccc1 | NC(=O)C([O-])C(=O)OCc1ccccc1 | 300 |